Calculated conformers of C=CO[C@H](/C=C\F)C(C)C (isolated molecules, atoms numbered as in the SMILES, hydrogens last, ±0.4 kJ/mol)

{"conformer": "1", "shape": "C1-C2-O3-C4 0°; C2-O3-C4-C5 -78°; O3-C4-C5-C6 126°; O3-C4-C8-C9 179°", "energy_above_the_lowest_kj_per_mol": 0.0}
{"conformer": "2", "shape": "C1-C2-O3-C4 0°; C2-O3-C4-C5 -77°; O3-C4-C5-C6 131°; O3-C4-C8-C9 62°", "energy_above_the_lowest_kj_per_mol": 0.9}
{"conformer": "3", "shape": "C1-C2-O3-C4 1°; C2-O3-C4-C5 -78°; O3-C4-C5-C6 129°; O3-C4-C8-C9 -64°", "energy_above_the_lowest_kj_per_mol": 2.2}
{"conformer": "4", "shape": "C1-C2-O3-C4 0°; C2-O3-C4-C5 -156°; O3-C4-C5-C6 139°; O3-C4-C8-C9 65°", "energy_above_the_lowest_kj_per_mol": 5.0}
{"conformer": "5", "shape": "C1-C2-O3-C4 171°; C2-O3-C4-C5 -71°; O3-C4-C5-C6 119°; O3-C4-C8-C9 180°", "energy_above_the_lowest_kj_per_mol": 5.4}